## Calculated conformers (isolated molecules, atoms numbered as in the SMILES, hydrogens last, ±0.4 kJ/mol)

### C#C[C@H](C=C)O/C=C/[Si](C)(C)C

| conformer | shape | relative energy (kJ/mol) |
| --- | --- | --- |
| 1 | C2-C3-C4-C5 6°; C2-C3-O6-C7 -72°; C3-O6-C7-C8 2°; C7-C8-Si9-C10 120° | 0.00 |
| 2 | C2-C3-C4-C5 -126°; C2-C3-O6-C7 -72°; C3-O6-C7-C8 2°; C7-C8-Si9-C10 -120° | 1.46 |
| 3 | C2-C3-C4-C5 3°; C2-C3-O6-C7 61°; C3-O6-C7-C8 177°; C7-C8-Si9-C10 1° | 4.38 |
| 4 | C2-C3-C4-C5 117°; C2-C3-O6-C7 -74°; C3-O6-C7-C8 3°; C7-C8-Si9-C10 -60° | 6.96 |
| 5 | C2-C3-C4-C5 -124°; C2-C3-O6-C7 -64°; C3-O6-C7-C8 -176°; C7-C8-Si9-C10 -118° | 7.48 |

### C#C[C@H](C=C)O/C=C\[Si](C)(C)C

| conformer | shape | relative energy (kJ/mol) |
| --- | --- | --- |
| 1 | C2-C3-C4-C5 3°; C2-C3-O6-C7 62°; C3-O6-C7-C8 168°; C7-C8-Si9-C10 -57° | 0.00 |
| 2 | C2-C3-C4-C5 5°; C2-C3-O6-C7 -69°; C3-O6-C7-C8 175°; C7-C8-Si9-C10 -63° | 0.21 |
| 3 | C2-C3-C4-C5 5°; C2-C3-O6-C7 -67°; C3-O6-C7-C8 178°; C7-C8-Si9-C10 -58° | 0.32 |
| 4 | C2-C3-C4-C5 -124°; C2-C3-O6-C7 -67°; C3-O6-C7-C8 166°; C7-C8-Si9-C10 65° | 1.08 |
| 5 | C2-C3-C4-C5 -123°; C2-C3-O6-C7 -65°; C3-O6-C7-C8 -166°; C7-C8-Si9-C10 179° | 1.09 |

### C[S@](=O)/C=C/[C@H](C=O)C(N)=O

| conformer | shape | relative energy (kJ/mol) |
| --- | --- | --- |
| 1 | C1-S2-C4-C5 115°; C4-C5-C6-C7 -125°; C5-C6-C7-O8 -92°; C5-C6-C9-N10 86°; C6-C9-N10-H19 17°; hydrogen bond N10-H···O8 2.01 Å | 0.00 |
| 2 | C1-S2-C4-C5 119°; C4-C5-C6-C7 145°; C5-C6-C7-O8 -122°; C5-C6-C9-N10 108°; C6-C9-N10-H19 14°; hydrogen bond N10-H···O8 1.95 Å | 0.21 |
| 3 | C1-S2-C4-C5 116°; C4-C5-C6-C7 26°; C5-C6-C7-O8 4°; C5-C6-C9-N10 13°; C6-C9-N10-H19 -179° | 1.22 |
| 4 | C1-S2-C4-C5 111°; C4-C5-C6-C7 -123°; C5-C6-C7-O8 175°; C5-C6-C9-N10 176°; C6-C9-N10-H19 -16°; hydrogen bond N10-H···O8 2.11 Å | 2.36 |
| 5 | C1-S2-C4-C5 117°; C4-C5-C6-C7 38°; C5-C6-C7-O8 3°; C5-C6-C9-N10 -63°; C6-C9-N10-H19 16° | 7.97 |

### C[S@](=O)/C=C\[C@H](C=O)C(N)=O

| conformer | shape | relative energy (kJ/mol) |
| --- | --- | --- |
| 1 | C1-S2-C4-C5 102°; C4-C5-C6-C7 -143°; C5-C6-C7-O8 14°; C5-C6-C9-N10 -89°; C6-C9-N10-H19 4°; hydrogen bond N10-H···O3 1.95 Å | 0.00 |
| 2 | C1-S2-C4-C5 110°; C4-C5-C6-C7 -147°; C5-C6-C7-O8 13°; C5-C6-C9-N10 -89°; C6-C9-N10-H19 176°; hydrogen bond N10-H···O3 1.96 Å | 0.06 |
| 3 | C1-S2-C4-C5 81°; C4-C5-C6-C7 -127°; C5-C6-C7-O8 92°; C5-C6-C9-N10 -92°; C6-C9-N10-H19 174°; hydrogen bond N10-H···O3 2.01 Å | 2.92 |
| 4 | C1-S2-C4-C5 -108°; C4-C5-C6-C7 -137°; C5-C6-C7-O8 -100°; C5-C6-C9-N10 99°; C6-C9-N10-H19 178°; hydrogen bond N10-H···O8 1.97 Å | 12.44 |